Computed positions (Å), relaxed molecules. Atoms in the order of the SMILES, hydrogens last

atom x y z
C1 -1.706 -1.326 -1.409
N2 -1.117 -0.661 -2.297
C3 -1.448 0.021 -0.945
C4 -0.313 0.308 -0.055
C5 0.844 -0.408 0.106
C6 1.724 0.180 1.055
C7 1.219 1.328 1.597
S8 -0.323 1.700 0.954
H9 -2.050 -2.333 -1.233
H10 -2.237 0.760 -0.984
H11 1.058 -1.309 -0.446
H12 2.686 -0.229 1.321
H13 1.665 1.968 2.338

SMILES: C1=N[C@@H]1c1cccs1


atom x y z
C1 -0.225 1.207 -1.431
C2 -0.520 0.514 -0.333
C3 -1.869 0.492 0.310
N4 0.458 -0.300 0.347
C5 0.274 -0.528 1.664
N6 0.069 -0.693 2.793
C7 1.568 -0.868 -0.280
O8 1.840 -0.752 -1.441
O9 2.283 -1.570 0.609
H10 0.751 1.206 -1.880
H11 -1.014 1.774 -1.899
H12 -2.561 1.070 -0.295
H13 -1.842 0.920 1.313
H14 -2.241 -0.528 0.400
H15 3.025 -1.941 0.119

SMILES: C=C(C)N(C#N)C(=O)O